Torsional profiles of O=[N+]([O-])[C@@H]1CO1, computed (isolated molecules, the rest relaxed at each angle, atoms numbered as in the SMILES, hydrogens last, ±0.1 kcal/mol)

O1-N2-C4-C5 angle (degrees)  torsional energy (kcal/mol)
-150                         0.1
-120                         0.4
-90                          2.1
-60                          3.5
-30                          3.0
0                            1.4
30                           0.1
60                           0.5
90                           2.1
120                          3.5
150                          3.0
180                          1.3